Relaxed molecules: calculated positions (Å); atoms in the order of the SMILES, hydrogens last

atom  x (Å)   y (Å)   z (Å)
O1    0.218   -0.575  -3.285
N2    1.205   -0.794  -2.596
O3    2.355   -0.862  -3.016
C4    1.041   -1.020  -1.177
C5    0.131   -0.373  -0.432
C6    0.031   -0.704  0.977
C7    -0.801  -0.257  1.963
C8    -0.458  -0.986  3.141
C9    0.555   -1.815  2.786
O10   0.867   -1.661  1.474
C11   -0.800  0.669   -0.946
C12   -0.812  2.037   -0.314
C13   -0.278  1.850   -1.705
H14   1.763   -1.716  -0.787
H15   -1.559  0.496   1.853
H16   -0.902  -0.903  4.116
H17   1.137   -2.541  3.323
H18   -1.755  0.282   -1.275
H19   -1.769  2.522   -0.190
H20   -0.094  2.230   0.469
H21   -0.865  2.197   -2.541
H22   0.791   1.926   -1.838

SMILES: O=[N+]([O-])/C=C(/c1ccco1)C1CC1

atom  x (Å)   y (Å)   z (Å)
C1    3.113   -0.991  -2.357
C2    2.475   0.198   -1.641
C3    3.099   1.506   -2.124
C4    0.996   0.215   -1.866
C5    0.066   0.181   -0.900
C6    -1.357  0.249   -1.180
C7    -2.368  0.163   -0.295
C8    -2.267  -0.106  1.147
C9    -3.120  0.568   2.027
C10   -3.068  0.347   3.396
C11   -2.159  -0.578  3.896
Cl12  -2.091  -0.866  5.602
C13   -1.318  -1.283  3.047
C14   -1.378  -1.045  1.680
H15   2.917   -0.934  -3.430
H16   2.713   -1.935  -1.991
H17   4.192   -0.994  -2.213
H18   2.655   0.100   -0.567
H19   2.917   1.643   -3.191
H20   2.676   2.361   -1.598
H21   4.177   1.501   -1.965
H22   0.671   0.267   -2.904
H23   0.385   0.136   0.135
H24   -1.619  0.435   -2.216
H25   -3.372  0.331   -0.666
H26   -3.828  1.285   1.633
H27   -3.722  0.878   4.071
H28   -0.635  -2.014  3.452
H29   -0.748  -1.618  1.015

SMILES: CC(C)/C=C/C=C\c1ccc(Cl)cc1